Bonds broken and formed (computed, isolated molecules, 298.15 K, bond dissociation enthalpies in kcal/mol, from a machine-learned potential, ±0.5 kcal/mol)

NCc1ccc2ccc(C(N)=O)cc2n1 + S → NS + Cc1ccc2ccc(C(N)=O)cc2n1
Broken: N-C in NCc1ccc2ccc(C(N)=O)cc2n1 74.7, S-H in S 90.9
Formed: N-S in NS 66.6, C-H in Cc1ccc2ccc(C(N)=O)cc2n1 90.8
ΔH = 165.6 - 157.4 = 8.2 kcal/mol

CS(=O)(=O)c1conn1 + OO → Oc1conn1 + CS(=O)(=O)O
Broken: C-S in CS(=O)(=O)c1conn1 86.2, O-O in OO 50.1
Formed: C-O in Oc1conn1 117.9, S-O in CS(=O)(=O)O 90.4
ΔH = 136.3 - 208.3 = -72.0 kcal/mol

[SiH3]CC=S + ClCl → S=CCl + [SiH3]CCl
Broken: C-C in [SiH3]CC=S 84.5, Cl-Cl in ClCl 57.8
Formed: C-Cl in S=CCl 79.5, C-Cl in [SiH3]CCl 80.0
ΔH = 142.3 - 159.5 = -17.2 kcal/mol